Enthalpies of homolysis (calculated, isolated molecules, 298.15 K, some bonds left out, ±2 kJ/mol)

O=Cc1ccncc1Cc1ccccc1

bond: radicals formed | enthalpy of homolysis (kJ/mol)
C-C: [CH]=O (formyl radical) + [c]1ccncc1Cc1ccccc1 | 402.3
C-C: O=Cc1[c]cncc1 + [CH2]c1ccccc1 (benzyl radical) | 388.9
C-C: [CH2]c1cnccc1C=O + [c]1ccccc1 (phenyl radical) | 375.2
C-H: O=[C]c1ccncc1Cc1ccccc1 + [H] (hydrogen atom) | 378.1
C-H: O=Cc1[c]cncc1Cc1ccccc1 + [H] (hydrogen atom) | 474.8
C-H: O=Cc1c[c]ncc1Cc1ccccc1 + [H] (hydrogen atom) | 451.7
C-H: O=Cc1ccn[c]c1Cc1ccccc1 + [H] (hydrogen atom) | 449.9
C-H: O=Cc1ccncc1[CH]c1ccccc1 + [H] (hydrogen atom) | 348.3
C-H: O=Cc1ccncc1Cc1[c]cccc1 + [H] (hydrogen atom) | 471.8
C-H: O=Cc1ccncc1Cc1c[c]ccc1 + [H] (hydrogen atom) | 470.7
C-H: O=Cc1ccncc1Cc1cc[c]cc1 + [H] (hydrogen atom) | 472.4

O=Cc1ccncc1Cl

C-C: [CH]=O (formyl radical) + Clc1[c]ccnc1 | 404.7
C-Cl: O=Cc1[c]cncc1 + [Cl] (chlorine atom) | 406.3
C-H: O=[C]c1ccncc1Cl + [H] (hydrogen atom) | 384.1
C-H: O=Cc1[c]cncc1Cl + [H] (hydrogen atom) | 482.8
C-H: O=Cc1c[c]ncc1Cl + [H] (hydrogen atom) | 455.6
C-H: O=Cc1ccn[c]c1Cl + [H] (hydrogen atom) | 455.0

O=Cc1ccncc1F

C-C: [CH]=O (formyl radical) + Fc1[c]ccnc1 | 407.7
C-F: O=Cc1[c]cncc1 + [F] (fluorine atom) | 527.5
C-H: O=[C]c1ccncc1F + [H] (hydrogen atom) | 385.5
C-H: O=Cc1[c]cncc1F + [H] (hydrogen atom) | 482.7
C-H: O=Cc1c[c]ncc1F + [H] (hydrogen atom) | 456.5
C-H: O=Cc1ccn[c]c1F + [H] (hydrogen atom) | 452.9

O=Cc1ccncc1O

C-C: [CH]=O (formyl radical) + Oc1[c]ccnc1 | 431.6
C-O: O=Cc1[c]cncc1 + [OH] (hydroxyl radical) | 498.5
C-H: O=[C]c1ccncc1O + [H] (hydrogen atom) | 390.6
C-H: O=Cc1[c]cncc1O + [H] (hydrogen atom) | 473.5
C-H: O=Cc1c[c]ncc1O + [H] (hydrogen atom) | 456.9
C-H: O=Cc1ccn[c]c1O + [H] (hydrogen atom) | 452.4
O-H: [O]c1cnccc1C=O + [H] (hydrogen atom) | 395.6

O=Cc1ccncc1[N+](=O)[O-]

C-C: [CH]=O (formyl radical) + O=[N+]([O-])c1[c]ccnc1 | 395.7
C-H: O=Cc1[c]cncc1[N+](=O)[O-] + [H] (hydrogen atom) | 484.8
C-H: O=Cc1c[c]ncc1[N+](=O)[O-] + [H] (hydrogen atom) | 455.5
C-H: O=Cc1ccn[c]c1[N+](=O)[O-] + [H] (hydrogen atom) | 457.8
C-N: O=Cc1[c]cncc1 + O=[N+][O-] | 288.4

O=Cc1cnccc1-c1ccccc1

C-C: [CH]=O (formyl radical) + [c]1cnccc1-c1ccccc1 | 398.5
C-C: O=Cc1[c]ccnc1 + [c]1ccccc1 (phenyl radical) | 483.6
C-H: O=[C]c1cnccc1-c1ccccc1 + [H] (hydrogen atom) | 371.9
C-H: O=Cc1[c]nccc1-c1ccccc1 + [H] (hydrogen atom) | 454.1
C-H: O=Cc1cn[c]cc1-c1ccccc1 + [H] (hydrogen atom) | 450.0
C-H: O=Cc1cnc[c]c1-c1ccccc1 + [H] (hydrogen atom) | 476.8
C-H: O=Cc1cnccc1-c1[c]cccc1 + [H] (hydrogen atom) | 474.4
C-H: O=Cc1cnccc1-c1c[c]ccc1 + [H] (hydrogen atom) | 472.3
C-H: O=Cc1cnccc1-c1cc[c]cc1 + [H] (hydrogen atom) | 473.2

O=Cc1cnccc1Br

C-C: [CH]=O (formyl radical) + Brc1[c]cncc1 | 408.4
C-Br: O=Cc1[c]ccnc1 + [Br] (bromine atom) | 334.5
C-H: O=[C]c1cnccc1Br + [H] (hydrogen atom) | 379.8
C-H: O=Cc1[c]nccc1Br + [H] (hydrogen atom) | 456.1
C-H: O=Cc1cn[c]cc1Br + [H] (hydrogen atom) | 451.5
C-H: O=Cc1cnc[c]c1Br + [H] (hydrogen atom) | 480.0

O=Cc1cnccc1Cl

C-C: [CH]=O (formyl radical) + Clc1[c]cncc1 | 410.1
C-Cl: O=Cc1[c]ccnc1 + [Cl] (chlorine atom) | 396.9
C-H: O=[C]c1cnccc1Cl + [H] (hydrogen atom) | 380.5
C-H: O=Cc1[c]nccc1Cl + [H] (hydrogen atom) | 456.6
C-H: O=Cc1cn[c]cc1Cl + [H] (hydrogen atom) | 452.0
C-H: O=Cc1cnc[c]c1Cl + [H] (hydrogen atom) | 482.1